## Enthalpies of homolysis (calculated, gas phase, 298.15 K, from a machine-learned potential, ±0.03 eV)

### COC(=O)c1cccc2ccc([N+](=O)[O-])cc12

| bond | radicals formed | enthalpy of homolysis (eV) |
| --- | --- | --- |
| C-H | COC(=O)c1cccc2c[c]c([N+](=O)[O-])cc12 + hydrogen atom ([H]) | 5.015 |
| C-H | COC(=O)c1cccc2ccc([N+](=O)[O-])[c]c12 + hydrogen atom ([H]) | 4.972 |
| C-H | COC(=O)c1cccc2[c]cc([N+](=O)[O-])cc12 + hydrogen atom ([H]) | 4.933 |
| C-H | COC(=O)c1cc[c]c2ccc([N+](=O)[O-])cc12 + hydrogen atom ([H]) | 4.919 |
| C-H | COC(=O)c1[c]ccc2ccc([N+](=O)[O-])cc12 + hydrogen atom ([H]) | 4.916 |
| C-H | COC(=O)c1c[c]cc2ccc([N+](=O)[O-])cc12 + hydrogen atom ([H]) | 4.915 |
| C-C | CO[C]=O + O=[N+]([O-])c1ccc2ccc[c]c2c1 | 4.570 |
| C-H | [CH2]OC(=O)c1cccc2ccc([N+](=O)[O-])cc12 + hydrogen atom ([H]) | 4.311 |
| C-O | methoxy radical (C[O]) + O=[C]c1cccc2ccc([N+](=O)[O-])cc12 | 4.301 |
| C-O | methyl radical ([CH3]) + [O]C(=O)c1cccc2ccc([N+](=O)[O-])cc12 | 3.800 |
| C-N | COC(=O)c1cccc2cc[c]cc12 + O=[N+][O-] | 3.172 |

### COc1ccc2cccc(-c3ccccc3)c2c1

| bond | radicals formed | enthalpy of homolysis (eV) |
| --- | --- | --- |
| C-C | COc1ccc2ccc[c]c2c1 + phenyl radical ([c]1ccccc1) | 5.094 |
| C-H | COc1[c]cc2cccc(-c3ccccc3)c2c1 + hydrogen atom ([H]) | 4.972 |
| C-H | COc1ccc2[c]ccc(-c3ccccc3)c2c1 + hydrogen atom ([H]) | 4.905 |
| C-H | COc1c[c]c2cccc(-c3ccccc3)c2c1 + hydrogen atom ([H]) | 4.903 |
| C-H | COc1ccc2c[c]cc(-c3ccccc3)c2c1 + hydrogen atom ([H]) | 4.898 |
| C-H | COc1ccc2cc[c]c(-c3ccccc3)c2c1 + hydrogen atom ([H]) | 4.896 |
| C-H | COc1ccc2cccc(-c3cc[c]cc3)c2c1 + hydrogen atom ([H]) | 4.894 |
| C-H | COc1ccc2cccc(-c3[c]cccc3)c2c1 + hydrogen atom ([H]) | 4.881 |
| C-H | COc1ccc2cccc(-c3c[c]ccc3)c2c1 + hydrogen atom ([H]) | 4.875 |
| C-H | COc1[c]c2c(-c3ccccc3)cccc2cc1 + hydrogen atom ([H]) | 4.868 |
| C-O | methoxy radical (C[O]) + [c]1ccc2cccc(-c3ccccc3)c2c1 | 4.466 |
| C-H | [CH2]Oc1ccc2cccc(-c3ccccc3)c2c1 + hydrogen atom ([H]) | 4.249 |
| C-O | methyl radical ([CH3]) + [O]c1ccc2cccc(-c3ccccc3)c2c1 | 2.748 |